# Computed reaction thermochemistry (gas phase, 298.15 K, ±2 to 4 kJ/mol)

reaction                                                                 type                                reaction enthalpy (kJ/mol)  Gibbs energy of reaction (kJ/mol)
ON=Cc1ncn[nH]1 + ClCl ⇌ ON=Cc1nc(Cl)n[nH]1 + Cl                          chlorination of the aromatic ring   -110.5                      -108.4
CC(C)(C)C1CCN(C#N)C1 + ClCl ⇌ CC(C)(C)C1CC(Cl)N(C#N)C1 + Cl              chlorination of a saturated carbon  -137.2                      -134.4
CC(=O)NCOC(=O)C(N)F + O ⇌ CC(=O)O + NCOC(=O)C(N)F                        hydrolysis of the C(=O)-N bond      15.7                        8.5
NCC(=O)CC(F)(F)F + O ⇌ NCC(O)(O)CC(F)(F)F                                hydration of the carbonyl group     -40.6                       13.4
CC(=O)C1CCC1S + ClCl ⇌ O=C(CCl)C1CCC1S + Cl                              chlorination of a saturated carbon  -102.7                      -98.8
CCCC(O)CCl ⇌ CCC=CCCl + O                                                loss of water                       49.8                        1.2
C1CC2CNCC2CO1 + ClCl ⇌ ClC12CNCC1CCOC2 + Cl                              chlorination of a saturated carbon  -141.9                      -139.8
c1ccc2c(CNC3CCCNCC3)cccc2c1 + ClCl ⇌ ClC1CNCCC(NCc2cccc3ccccc23)C1 + Cl  chlorination of a saturated carbon  -135.7                      -132.0